# Isomers, computed (isolated molecules, 298.15 K)

## C4H5NO2S (±1.5 kJ/mol)

| isomer | ΔH relative to the lowest isomer listed (kJ/mol) |
| --- | --- |
| N#C[C@@](O)(C=O)CS | 0.0 |
| C=CC(=S)C[N+](=O)[O-] | 286.7 |
| O=[N+]([O-])CC=C=CS | 344.8 |

## C7H11BrN2O (±0.9 kJ/mol)

| isomer | ΔH relative to the lowest isomer listed (kJ/mol) |
| --- | --- |
| C=C[C@@H](N/C=C\Br)NC(C)=O | 0.0 |
| C=C[C@@H](N/C=C/Br)NC(C)=O | 13.1 |

## C14H16O2 (±3 kJ/mol)

| isomer | ΔH relative to the lowest isomer listed (kJ/mol) |
| --- | --- |
| O=C[C@@H]1CCC(=O)[C@@H](Cc2ccccc2)C1 | 0.0 |
| O=C[C@@H]1C[C@@H](Cc2ccccc2)CCC1=O | 5.2 |
| C=C(C)/C(O)=C/C(=O)CCc1ccccc1 | 35.8 |
| Cc1ccc(C(=O)CCC(=O)C2CC2)cc1 | 54.8 |
| C=C(CO/C=C\c1ccc(C)cc1)C(C)=O | 124.2 |
| CC(=O)C/C(=C\Oc1ccccc1)C1CC1 | 164.7 |

## C11H16 (±0.9 kJ/mol)

| isomer | ΔH relative to the lowest isomer listed (kJ/mol) |
| --- | --- |
| C#C/C(=C\C(C)(C)C)C1CC1 | 0.0 |
| C#C/C(=C/C(C)(C)C)C1CC1 | 11.3 |

## C11H12ClNO (±1 kJ/mol)

| isomer | ΔH relative to the lowest isomer listed (kJ/mol) |
| --- | --- |
| CC(=O)NC/C=C/c1cccc(Cl)c1 | 0.0 |
| CC(=O)NC/C=C\c1cccc(Cl)c1 | 8.1 |

## C9H16ClN (±0.9 kJ/mol)

| isomer | ΔH relative to the lowest isomer listed (kJ/mol) |
| --- | --- |
| Cl[C@@H]1CC[C@@H]2CCCC[C@H]2N1 | 0.0 |
| Cl[C@@H]1CC[C@H]2CCCC[C@@H]2N1 | 18.2 |
| Cl[C@@H]1CC[C@H]2CCCC[C@H]2N1 | 33.4 |
| Cl[C@@H]1CC[C@@H]2CCCC[C@@H]2N1 | 41.2 |

## C8H8FN3O3 (±1 kJ/mol)

| isomer | ΔH relative to the lowest isomer listed (kJ/mol) |
| --- | --- |
| CNc1ccc(F)c(/C=N\O)c1[N+](=O)[O-] | 0.0 |
| CNc1ccc(F)c(/C=N/O)c1[N+](=O)[O-] | 0.3 |

## C8H14 (±0.8 kJ/mol)

| isomer | ΔH relative to the lowest isomer listed (kJ/mol) |
| --- | --- |
| C=C(/C=C/CC)CC | 0.0 |
| C=C(/C=C\CC)CC | 13.8 |